Calculated positions (Å) and forces (eV/Å, ±0.009), distorted molecules. Atoms in the order of the SMILES, hydrogens last

# CCC(=O)/C=C/C#N

Energy above the relaxed shape: 1.332 eV

atom x y z Fx Fy Fz
C1 -1.887 -1.942 0.057 4.036 1.480 1.961
C2 -0.509 -1.230 -0.487 -2.486 -1.823 9.448
C3 -0.329 0.080 0.280 2.635 -1.001 -2.874
O4 -0.986 0.529 1.156 -0.870 0.433 0.939
C5 0.963 0.755 -0.252 -1.698 3.178 3.763
C6 1.279 1.937 0.356 -0.114 1.155 0.324
C7 2.454 2.771 0.033 -2.457 -2.552 0.340
N8 3.432 3.243 -0.319 1.651 1.175 -0.447
H9 -2.691 -1.323 -0.124 -1.733 1.255 -0.545
H10 -1.811 -2.066 1.192 -0.014 -0.015 -1.702
H11 -1.951 -2.838 -0.440 -0.495 -2.175 -0.859
H12 -0.516 -1.084 -1.423 0.057 1.053 -7.022
H13 0.344 -1.853 -0.161 -0.266 0.197 -0.424
H14 1.642 0.369 -0.907 1.234 -1.367 -1.882
H15 0.630 2.423 1.142 0.522 -0.994 -1.022

# CC(=O)OCC[C@@H](Cl)P(C)C

Energy above the relaxed shape: 1.312 eV

atom x y z Fx Fy Fz
C1 0.350 -4.202 0.707 0.794 0.450 6.526
C2 -0.008 -3.414 -0.359 -1.091 0.353 -7.757
O3 -0.019 -3.855 -1.544 0.017 1.351 2.891
O4 -0.348 -2.147 -0.098 0.762 -0.165 0.787
C5 -0.599 -1.322 -1.214 -4.761 -0.195 0.442
C6 -1.040 0.022 -0.710 2.349 2.221 -0.492
C7 0.124 0.734 0.121 -0.819 -0.768 -2.693
Cl8 1.540 0.968 -0.988 -0.030 -0.011 0.000
P9 -0.467 2.167 0.954 0.296 2.369 0.607
C10 -0.591 3.350 -0.456 -1.086 1.301 0.908
C11 1.135 2.822 1.668 -0.270 1.407 0.213
H12 -0.475 -4.081 1.514 1.297 -0.570 -1.157
H13 1.235 -3.683 1.210 -0.958 -0.709 -0.487
H14 0.624 -5.209 0.539 -0.145 -0.757 -0.558
H15 -1.512 -1.717 -1.741 0.868 -0.008 0.337
H16 0.116 -1.267 -1.936 2.554 -0.100 -1.439
H17 -1.247 0.732 -1.587 0.040 -1.208 1.150
H18 -1.876 -0.030 -0.054 -0.834 -0.192 0.336
H19 0.486 0.075 0.836 0.590 -1.365 1.362
H20 0.275 3.446 -1.063 0.905 -0.253 -0.436
H21 -1.446 3.180 -1.085 -0.358 -0.560 -0.330
H22 -0.814 4.377 -0.084 0.301 -0.677 0.206
H23 1.520 2.179 2.440 0.054 -0.351 0.316
H24 1.073 3.862 2.107 -0.611 -1.138 -0.235
H25 1.906 2.968 0.925 0.135 -0.423 -0.497

# OB(O)CC[C@@H](Br)[C@H]1CO1

Energy above the relaxed shape: 3.457 eV

atom x y z Fx Fy Fz
O1 -0.858 0.095 3.505 -0.967 -0.765 1.072
B2 -0.391 -0.153 2.286 1.429 -2.004 -1.693
O3 -0.213 -1.422 1.617 0.412 6.105 -1.740
C4 0.059 1.107 1.599 0.426 -0.124 -5.679
C5 0.472 0.955 -0.020 4.576 -4.537 5.868
C6 -0.488 0.443 -0.945 2.031 -3.322 1.412
Br7 -1.777 1.630 -1.136 -3.643 2.677 -0.985
C8 0.204 0.048 -2.133 3.422 0.849 -6.463
C9 0.744 -1.312 -2.508 -0.282 -1.397 0.499
O10 -0.467 -0.763 -3.058 -0.900 -1.730 0.100
H11 -1.399 -0.618 3.833 -0.104 -0.282 0.609
H12 -0.388 -2.088 2.163 -1.164 -4.467 3.275
H13 0.825 1.683 2.020 0.815 0.780 0.949
H14 -0.803 1.678 1.394 -1.229 1.298 0.841
H15 0.991 1.737 -0.365 1.364 3.574 -1.085
H16 1.501 0.137 0.046 -2.968 1.781 -0.367
H17 -0.790 -0.487 -0.502 -1.083 -0.490 0.046
H18 0.752 0.769 -2.915 -1.020 -0.247 2.849
H19 1.507 -1.617 -3.329 -0.995 1.256 1.745
H20 0.625 -2.121 -1.709 -0.117 1.046 -1.255

# NC(=O)/N=C\C=C\OC(F)(F)F

Energy above the relaxed shape: 0.346 eV

atom x y z Fx Fy Fz
N1 1.718 -0.334 -3.481 -1.440 0.728 1.328
C2 0.609 -0.002 -2.750 -0.611 1.869 0.379
O3 0.127 1.146 -2.691 0.975 -2.052 -0.265
N4 0.047 -1.116 -2.077 0.552 -0.566 -1.855
C5 -0.288 -1.071 -0.871 0.672 3.317 1.222
C6 -0.104 0.120 0.036 -1.368 -2.473 1.334
C7 -0.534 -0.044 1.319 1.431 1.259 -2.500
O8 -0.348 0.970 2.205 0.461 0.938 -0.674
C9 -0.808 0.789 3.420 -1.263 0.182 1.965
F10 -0.616 1.883 4.159 0.029 -0.521 -0.691
F11 -2.150 0.540 3.419 1.015 -0.065 0.049
F12 -0.201 -0.228 4.042 -0.310 0.007 -0.127
H13 2.077 0.378 -4.061 0.403 0.376 -0.588
H14 1.882 -1.289 -3.631 0.369 -0.997 -0.362
H15 -0.750 -1.899 -0.439 -0.700 -1.435 0.610
H16 0.284 1.032 -0.313 0.468 0.820 -0.366
H17 -0.970 -0.911 1.693 -0.683 -1.386 0.541

# N/C=C(\O)CC(F)F

Energy above the relaxed shape: 1.600 eV

atom x y z Fx Fy Fz
N1 0.197 -2.118 1.069 4.066 -6.647 -2.098
C2 0.807 -0.976 0.683 -0.369 3.178 -0.111
C3 0.088 -0.354 -0.256 0.177 0.829 -0.639
O4 -0.962 -0.963 -0.862 -0.008 0.228 -0.035
C5 0.318 1.035 -0.737 0.109 -0.119 -0.223
C6 -0.862 1.930 -0.447 0.014 -0.051 -0.015
F7 -0.630 3.163 -0.971 0.000 0.004 0.010
F8 -1.009 2.089 0.894 -0.004 0.017 0.020
H9 0.153 -2.381 1.997 -0.350 0.404 2.643
H10 1.182 -2.967 0.881 -3.604 2.203 0.298
H11 1.636 -0.475 1.166 0.025 -0.174 0.085
H12 -1.008 -1.841 -0.451 -0.067 0.047 0.110
H13 1.195 1.463 -0.256 0.006 0.008 -0.002
H14 0.470 1.032 -1.816 -0.002 0.075 -0.046
H15 -1.803 1.559 -0.848 0.004 -0.001 0.003

# C#CC/C=C/C=C/OC

Energy above the relaxed shape: 3.072 eV

atom x y z Fx Fy Fz
C1 1.456 1.727 3.521 -2.659 1.601 -6.495
C2 0.982 2.030 2.360 3.528 -1.537 9.175
C3 0.574 2.725 1.262 -0.627 -0.903 -5.913
C4 0.110 1.602 0.195 -1.081 4.377 -2.595
C5 0.013 0.286 0.317 2.230 -0.265 1.531
C6 -0.176 -0.653 -0.707 -2.413 -0.868 -3.568
C7 -0.253 -2.013 -0.579 2.501 5.779 4.620
O8 -0.512 -3.004 -1.261 -1.667 -2.090 -6.832
C9 -0.992 -2.504 -2.572 -5.769 -2.743 2.984
H10 1.798 1.203 4.343 0.422 -0.632 1.075
H11 -0.218 3.437 1.270 -0.901 0.295 0.971
H12 1.349 3.302 0.692 -0.032 -0.698 0.808
H13 -0.224 2.209 -0.847 0.798 -2.070 2.636
H14 0.478 -0.150 1.191 -0.353 0.089 0.732
H15 -0.515 -0.176 -1.648 0.218 -0.466 0.334
H16 0.167 -2.370 0.281 0.774 -0.507 3.000
H17 -1.233 -3.428 -3.056 -0.548 -0.408 -0.414
H18 -2.011 -1.898 -2.352 2.432 -1.314 -0.591
H19 -0.420 -2.011 -3.223 3.149 2.359 -1.459

# C#CC[C@@H](O)CC(=O)CBr

Energy above the relaxed shape: 0.275 eV

atom x y z Fx Fy Fz
C1 2.105 -2.220 0.876 -3.646 0.674 -0.717
C2 0.903 -2.006 0.648 4.704 -0.428 1.116
C3 -0.440 -1.654 0.361 -1.882 -2.000 -0.510
C4 -0.600 -0.911 -0.964 -1.190 1.131 1.543
O5 -1.978 -0.793 -1.272 -0.480 0.442 0.229
C6 0.058 0.458 -0.871 0.136 0.598 -0.830
C7 -0.590 1.434 0.119 0.596 -1.043 -0.137
O8 -1.701 1.259 0.581 0.302 0.465 -0.084
C9 0.291 2.597 0.532 -0.006 0.179 -0.077
Br10 1.614 1.963 1.819 -0.169 -0.054 -0.127
H11 3.119 -2.386 1.090 0.495 -0.166 0.089
H12 -0.994 -2.645 0.256 0.364 1.221 0.039
H13 -0.935 -1.139 1.181 0.145 0.220 0.002
H14 -0.178 -1.483 -1.744 0.591 -0.540 -0.827
H15 -2.391 -0.176 -0.626 0.632 -0.626 -0.557
H16 1.133 0.346 -0.651 -0.376 0.170 0.003
H17 -0.023 0.947 -1.873 0.122 -0.217 0.613
H18 -0.302 3.340 1.051 0.034 0.127 -0.078
H19 0.874 3.012 -0.302 -0.374 -0.153 0.316

# O=C[C@@H](/C=C\CCO)B(O)O

Energy above the relaxed shape: 1.191 eV

atom x y z Fx Fy Fz
O1 -0.540 1.664 -1.277 0.860 -1.180 -1.543
C2 0.299 0.962 -1.834 0.788 0.852 4.962
C3 1.454 0.230 -0.993 -4.768 -1.146 1.209
C4 1.460 0.581 0.467 -1.331 -0.309 -0.114
C5 0.491 0.421 1.391 0.068 -0.415 -0.932
C6 -0.872 -0.171 1.121 0.490 2.078 0.481
C7 -1.935 0.902 1.505 0.282 -1.905 -2.217
O8 -3.227 0.318 1.310 -0.268 1.047 -2.802
B9 1.269 -1.362 -1.241 0.153 0.339 1.168
O10 1.279 -2.264 -0.185 -0.607 -1.279 -4.879
O11 1.126 -1.729 -2.541 -0.335 -4.117 0.167
H12 0.463 0.847 -2.846 -0.330 -0.122 -2.633
H13 2.314 0.449 -1.470 3.052 1.020 -1.523
H14 2.304 1.040 0.848 1.840 0.849 0.396
H15 0.719 0.770 2.403 -0.211 -0.167 -0.277
H16 -1.008 -1.005 1.758 -0.351 -1.036 0.504
H17 -0.983 -0.456 0.077 -0.091 0.001 0.094
H18 -1.702 1.815 0.952 -0.547 -0.064 -0.106
H19 -1.946 1.089 2.510 0.576 0.600 2.619
H20 -3.378 0.431 0.322 -0.079 -0.463 1.973
H21 1.425 -1.881 0.615 0.540 1.823 3.419
H22 1.042 -2.787 -2.585 0.268 3.592 0.032